# Calculated bond dissociation enthalpies (isolated molecules, 298.15 K, ±1.8 kJ/mol)

## OCCOCF

bond	radicals formed	bond dissociation enthalpy (kJ/mol)
C-O	[OH] + [CH2]COCF	401.7
C-C	[CH2]O + [CH2]OCF	363.1
C-O	[CH2]CO + [O]CF	358.5
C-O	[O]CCO + [CH2]F	395.4
C-F	[CH2]OCCO + [F]	485.5
O-H	[O]CCOCF + [H]	448.2
C-H	O[CH]COCF + [H]	396.2
C-H	OC[CH]OCF + [H]	411.1
C-H	OCCO[CH]F + [H]	418.2

## OCCOCO

bond	radicals formed	bond dissociation enthalpy (kJ/mol)
C-O	[OH] + [CH2]COCO	403.7
C-C	[CH2]O + [CH2]OCO	361.1
C-O	[CH2]CO + [O]CO	363.4
C-O	[O]CCO + [CH2]O	377.9
C-O	[CH2]OCCO + [OH]	411.7
O-H	[O]CCOCO + [H]	447.5
C-H	O[CH]COCO + [H]	393.6
C-H	OC[CH]OCO + [H]	407.9
C-H	O[CH]OCCO + [H]	407.4
O-H	[O]COCCO + [H]	441.9